Enthalpies of isomers, calculated (isolated molecules, 298.15 K):

C14H13NO3 (±0.3 kcal/mol):

| isomer | enthalpy above the lowest of these (kcal/mol) |
| --- | --- |
| COC(=O)[C@@H]1CC[C@H](c2ccc(C#N)cc2)C1=O | 0.0 |
| COC(=O)[C@@H]1CC[C@@H](c2ccc(C#N)cc2)C1=O | 0.4 |

C10H11NO4 (±0.7 kcal/mol):

| isomer | enthalpy above the lowest of these (kcal/mol) |
| --- | --- |
| NCCOC(=O)c1cccc(C(=O)O)c1 | 0.0 |
| COc1cccc(C(=O)OCC(N)=O)c1 | 11.5 |

C15H19N5O3 (±1 kcal/mol):

| isomer | enthalpy above the lowest of these (kcal/mol) |
| --- | --- |
| Cc1c(N)cc(C(C)C)cc1NC(=O)COC(=O)c1cnn[nH]1 | 0.0 |
| C[C@@H](C[C@H](C)[C@H](N)Nc1ncno1)Oc1c(O)cccc1C#N | 26.6 |

C5H8N2 (±0.17 kcal/mol):

| isomer | enthalpy above the lowest of these (kcal/mol) |
| --- | --- |
| C/N=C/CCC#N | 0.0 |
| C/N=C\CCC#N | 6.1 |

C13H13ClO (±0.2 kcal/mol):

| isomer | enthalpy above the lowest of these (kcal/mol) |
| --- | --- |
| ClC[C@H]1C=C[C@@H](Oc2ccccc2)C=C1 | 0.0 |
| ClC[C@H]1C=C[C@H](Oc2ccccc2)C=C1 | 0.1 |

C9H10BrN (±0.5 kcal/mol):

| isomer | enthalpy above the lowest of these (kcal/mol) |
| --- | --- |
| C=CCNc1cccc(Br)c1 | 0.0 |
| Cc1ccc([C@@H]2N[C@H]2Br)cc1 | 4.1 |